Enthalpies of isomers of C7H7BrO, computed (isolated molecules, 298.15 K, machine-learned potential, ±0.8 kJ/mol):

| isomer | enthalpy above the lowest of these (kJ/mol) |
| --- | --- |
| C#CCC(=O)/C=C\CBr | 5.8 |
| C#CCC(=O)/C=C/CBr | 0.0 |